**Geometry, computed (gas phase, Å, at the energy minimum)**

30
C12H15NO2
H -2.212 1.279 0.067
C -0.421 0.584 2.180
H -1.181 -1.567 -0.342
C -1.942 0.438 -0.574
O 4.129 0.301 3.265
H -2.146 -0.010 -3.913
C 0.798 -0.510 -2.706
N 3.047 0.813 3.513
C -0.271 -0.347 1.148
H -1.396 1.010 2.377
H -0.022 1.289 -1.070
C 0.657 0.970 2.961
H 0.555 1.688 3.758
H -1.328 1.750 -2.151
C -0.482 -0.154 -2.569
H -2.268 -1.336 -2.772
H 3.066 -0.939 1.522
H 1.119 -1.611 0.120
H 1.573 -0.050 -2.108
H -1.156 -1.460 -4.136
C 1.898 0.407 2.698
C -1.567 -0.778 -3.396
O 2.854 1.642 4.392
H -2.856 0.135 -1.087
H -2.268 -1.055 0.939
H 1.099 -1.259 -3.426
C -0.903 0.911 -1.593
C -1.452 -0.724 0.295
C 2.085 -0.524 1.690
C 0.991 -0.894 0.918
SMILES: C=C(C)CCCc1ccc([N+](=O)[O-])cc1

27
C11H15N
C -0.756 -1.194 -0.234
H -0.230 1.560 0.036
H -2.417 -0.744 1.912
C -0.985 -0.473 3.482
H 2.245 -0.614 3.306
H 1.741 -1.061 0.923
C -0.499 1.240 -0.972
C -0.388 -0.941 1.202
H -1.059 2.060 -1.431
H 2.864 1.000 -1.815
H -1.440 -2.043 -0.283
C 0.754 1.001 -1.769
C 0.936 -0.900 1.626
C 0.573 0.586 -3.200
H -1.735 -0.303 4.243
H 0.142 -1.468 -0.789
H 2.085 1.455 -0.199
H 0.096 -0.393 -3.270
C 1.218 -0.646 2.964
C -1.366 -0.720 2.170
H -1.753 -0.261 -1.893
H 1.528 0.535 -3.719
C 1.966 1.157 -1.232
H -0.071 1.292 -3.728
N 0.286 -0.431 3.894
H -2.315 0.289 -0.332
C -1.419 0.019 -0.893
SMILES: C=C(C)CCCc1ccncc1